Calculated proton affinities (isolated molecules, 298.15 K, machine-learned potential, ±2 kJ/mol):

COCOC(=O)C(N)C(F)(F)F:

| ion formed | atom | proton affinity (kJ/mol) |
| --- | --- | --- |
| COCOC(=O)C([NH3+])C(F)(F)F | N | 870.2 |
| COCOC(=[OH+])C(N)C(F)(F)F | O | 846.8 |
| C[OH+]COC(=O)C(N)C(F)(F)F | O | 795.0 |

Nc1ccc(C(O)(O)CC2CCC2)cc1:

| ion formed | atom | proton affinity (kJ/mol) |
| --- | --- | --- |
| [NH3+]c1ccc(C(O)(O)CC2CCC2)cc1 | N | 886.8 |

Cc1ccc2ccc(N)nc2c1:

| ion formed | atom | proton affinity (kJ/mol) |
| --- | --- | --- |
| Cc1ccc2ccc(N)[nH+]c2c1 | N | 979.3 |
| Cc1ccc2ccc([NH3+])nc2c1 | N | 887.2 |

COCNC(=O)NCN(C)C:

| ion formed | atom | proton affinity (kJ/mol) |
| --- | --- | --- |
| COCNC(=O)NC[NH+](C)C | N | 991.1 |
| COCNC(=[OH+])NCN(C)C | O | 944.4 |

CCCC(=O)c1cccc(C)c1:

| ion formed | atom | proton affinity (kJ/mol) |
| --- | --- | --- |
| CCCC(=[OH+])c1cccc(C)c1 | O | 876.7 |

CCOC(Sc1oc(C(=O)O)nc1C=O)B(O)O:

| ion formed | atom | proton affinity (kJ/mol) |
| --- | --- | --- |
| CC[OH+]C(Sc1oc(C(=O)O)nc1C=O)B(O)O | O | 836.1 |
| CCOC(Sc1oc(C(=O)O)[nH+]c1C=O)B(O)O | N | 833.9 |
| CCOC(Sc1oc(C(=O)O)nc1C=[OH+])B(O)O | O | 822.1 |
| CCOC([SH+]c1oc(C(=O)O)nc1C=O)B(O)O | S | 806.9 |
| CCOC(Sc1oc(C(O)=[OH+])nc1C=O)B(O)O | O | 798.2 |
| CCOC(Sc1oc(C(=O)[OH2+])nc1C=O)B(O)O | O | 704.3 |